**Calculated conformers (isolated molecules, atoms numbered as in the SMILES, hydrogens last, from a machine-learned potential, ±0.4 kJ/mol)**

C/C(=C\P(C)C)C(=O)O:

| conformer | shape | ΔE (kJ/mol) |
| --- | --- | --- |
| 1 | C2-C3-P4-C5 74°; C1-C2-C7-O8 1°; C2-C7-O9-H20 -180° | 0.00 |
| 2 | C2-C3-P4-C5 75°; C1-C2-C7-O8 180°; C2-C7-O9-H20 180° | 1.97 |
| 3 | C2-C3-P4-C5 52°; C1-C2-C7-O8 -1°; C2-C7-O9-H20 180° | 21.63 |
| 4 | C2-C3-P4-C5 75°; C1-C2-C7-O8 -22°; C2-C7-O9-H20 -8° | 22.59 |
| 5 | C2-C3-P4-C5 125°; C1-C2-C7-O8 179°; C2-C7-O9-H20 0° | 23.91 |

C/C(=C/P(C)C)C(C)(C)C:

| conformer | shape | ΔE (kJ/mol) |
| --- | --- | --- |
| 1 | C2-C3-P4-C5 114°; C1-C2-C7-C8 9° | 0.00 |
| 2 | C2-C3-P4-C5 87°; C1-C2-C7-C8 76° | 5.08 |

C/C(=C\P(C)C)C(C)(C)C:

| conformer | shape | ΔE (kJ/mol) |
| --- | --- | --- |
| 1 | C2-C3-P4-C5 -123°; C1-C2-C7-C8 50° | 0.00 |
| 2 | C2-C3-P4-C5 -174°; C1-C2-C7-C8 -171° | 0.95 |
| 3 | C2-C3-P4-C5 42°; C1-C2-C7-C8 -50° | 21.51 |